## Computed bonds broken and formed (gas phase, 298.15 K, bond dissociation enthalpies in kJ/mol, from a machine-learned potential, ±2 kJ/mol)

CC(C)(C)CC(=O)C=C[Si](C)(C)C + chloromethane, CCl -> CCC(=O)C=C[Si](C)(C)C + CC(C)(C)Cl
Broken: C-C in CC(C)(C)CC(=O)C=C[Si](C)(C)C 336.7, C-Cl in chloromethane, CCl 349.7
Formed: C-C in CCC(=O)C=C[Si](C)(C)C 352.2, C-Cl in CC(C)(C)Cl 357.3
ΔH = 686.4 - 709.5 = -23.1 kJ/mol

CC#CC(CSC)OC(C)=O + hydrogen sulfide, S -> CC#CS + CSCCOC(C)=O
Broken: C-C in CC#CC(CSC)OC(C)=O 503.9, S-H in hydrogen sulfide, S 380.5
Formed: C-S in CC#CS 449.1, C-H in CSCCOC(C)=O 407.8
ΔH = 884.4 - 856.9 = 27.5 kJ/mol

CN(C)PCCl + water, O -> OPCCl + dimethylamine, CNC
Broken: P-N in CN(C)PCCl 299.9, O-H in water, O 496.4
Formed: P-O in OPCCl 405.2, N-H in dimethylamine, CNC 392.6
ΔH = 796.3 - 797.8 = -1.5 kJ/mol

CC(=O)CN(C)C(=O)CO + hydrogen, [H][H] -> methane, C + CC(=O)CNC(=O)CO
Broken: C-N in CC(=O)CN(C)C(=O)CO 379.8, H-H in hydrogen, [H][H] 435.4
Formed: C-H in methane, C 438.0, N-H in CC(=O)CNC(=O)CO 459.0
ΔH = 815.2 - 897.0 = -81.8 kJ/mol

CS(=O)(=O)CC(=O)Nc1cccc(C(N)=O)c1 + hydrogen chloride, Cl -> NC(=O)Cl + CS(=O)(=O)CC(=O)Nc1ccccc1
Broken: C-C in CS(=O)(=O)CC(=O)Nc1cccc(C(N)=O)c1 422.4, Cl-H in hydrogen chloride, Cl 431.1
Formed: C-Cl in NC(=O)Cl 353.2, C-H in CS(=O)(=O)CC(=O)Nc1ccccc1 471.7
ΔH = 853.5 - 824.9 = 28.6 kJ/mol